# Calculated enthalpies of isomers of C7H12F2S (isolated molecules, 298.15 K, from a machine-learned potential, ±0.2 kcal/mol)

isomer: relative enthalpy (kcal/mol)
- FC(F)[C@@H]1CCC[C@@H](S)C1: 1.1
- FC(F)[C@@H]1CCC[C@H](S)C1: 0.0